## Conformers (calculated, gas phase, atoms numbered as in the SMILES, hydrogens last, ±0.004 eV)

### O=C(Nc1nnc(NO)c2cc(CCO)ccc12)c1cnsn1

conformer	shape	relative energy (eV)
1	O1-C2-N3-C4 -14°; C2-N3-C4-N5 -124°; N6-C7-N8-O9 10°; C7-N8-O9-H26 -3°; C11-C12-C13-C14 90°; hydrogen bond O9-H···N6 1.88 Å	0.000
2	O1-C2-N3-C4 -14°; C2-N3-C4-N5 -124°; N6-C7-N8-O9 -10°; C7-N8-O9-H26 4°; C11-C12-C13-C14 -86°; hydrogen bond O9-H···N6 1.88 Å	0.010
3	O1-C2-N3-C4 -15°; C2-N3-C4-N5 -124°; N6-C7-N8-O9 10°; C7-N8-O9-H26 -3°; C11-C12-C13-C14 -93°; hydrogen bond O9-H···N6 1.88 Å	0.047
4	O1-C2-N3-C4 -14°; C2-N3-C4-N5 -126°; N6-C7-N8-O9 122°; C7-N8-O9-H26 -57°; C11-C12-C13-C14 89°	0.099
5	O1-C2-N3-C4 -14°; C2-N3-C4-N5 -124°; N6-C7-N8-O9 -120°; C7-N8-O9-H26 -127°; C11-C12-C13-C14 -36°	0.106

### N=C(CN)CC(=O)O

conformer	shape	relative energy (eV)
1	N1-C2-C3-N4 -8°; C2-C3-N4-H12 -89°; N1-C2-C5-C6 -18°; C2-C5-C6-O7 -164°; C5-C6-O8-H16 -6°; hydrogen bond N1-H···N4 2.20 Å; hydrogen bond O8-H···N1 1.72 Å	0.000
2	N1-C2-C3-N4 -13°; C2-C3-N4-H12 -81°; N1-C2-C5-C6 108°; C2-C5-C6-O7 6°; C5-C6-O8-H16 180°; hydrogen bond N1-H···N4 2.22 Å	0.093
3	N1-C2-C3-N4 -9°; C2-C3-N4-H12 154°; N1-C2-C5-C6 -117°; C2-C5-C6-O7 -4°; C5-C6-O8-H16 -180°; hydrogen bond N1-H···N4 2.21 Å	0.104
4	N1-C2-C3-N4 -119°; C2-C3-N4-H12 -156°; N1-C2-C5-C6 81°; C2-C5-C6-O7 -119°; C5-C6-O8-H16 -6°; hydrogen bond O8-H···N4 1.81 Å	0.126
5	N1-C2-C3-N4 -144°; C2-C3-N4-H12 67°; N1-C2-C5-C6 -125°; C2-C5-C6-O7 110°; C5-C6-O8-H16 5°; hydrogen bond O8-H···N4 1.81 Å	0.132

### C=Cc1nccc(-c2ccncc2)n1

conformer	shape	relative energy (eV)
1	C1-C2-C3-N4 0°; C6-C7-C8-C9 158°	0.000
2	C1-C2-C3-N4 177°; C6-C7-C8-C9 157°	0.002